**Reaction thermochemistry (computed, isolated molecules, 298.15 K, ±3 kJ/mol)**

reaction	ΔH (kJ/mol)	ΔG (kJ/mol)
c1cc2nnncc2c2c1CC2 + ClCl (chlorine) ⇌ Clc1nnnc2ccc3c(c12)CC3 + Cl (hydrogen chloride)	-129	-127
c1cc2nnncc2c2c1CC2 + O[N+](=O)[O-] (nitric acid) ⇌ O=[N+]([O-])c1nnnc2ccc3c(c12)CC3 + O (water)	-100	-96